Calculated reaction enthalpies from bond strengths (isolated molecules, 298.15 K, bond dissociation enthalpies in kcal/mol, machine-learned potential, ±0.5 kcal/mol)

C=CCOC=CO + BrBr -> C=CC(Br)OC=CO + Br; broken C-H in C=CCOC=CO 81.4, Br-Br in BrBr 46.0; formed C-Br in C=CC(Br)OC=CO 54.4, H-Br in Br 87.2; ΔH 127.4 - 141.6 = -14.2 kcal/mol

C=COCBr + O -> OC=COCBr + [H][H]; broken C-H in C=COCBr 113.0, O-H in O 118.6; formed C-O in OC=COCBr 108.9, H-H in [H][H] 104.1; ΔH 231.6 - 213.0 = 18.6 kcal/mol

C=COCC#N + OO -> O + N#CCOC=CO; broken H-C in C=COCC#N 112.8, O-O in OO 50.1; formed H-O in O 118.6, C-O in N#CCOC=CO 108.0; ΔH 162.9 - 226.6 = -63.7 kcal/mol

C=COCC(=O)O + BrBr -> O=C(O)Br + C=COCBr; broken C-C in C=COCC(=O)O 87.5, Br-Br in BrBr 46.0; formed C-Br in O=C(O)Br 68.8, C-Br in C=COCBr 68.5; ΔH 133.5 - 137.3 = -3.8 kcal/mol

C=COCC(=O)OC + O -> COC(=O)COC=CO + [H][H]; broken C-H in C=COCC(=O)OC 112.8, O-H in O 118.6; formed C-O in COC(=O)COC=CO 108.5, H-H in [H][H] 104.1; ΔH 231.4 - 212.6 = 18.8 kcal/mol